Conformers, calculated (isolated molecules, atoms numbered as in the SMILES, hydrogens last, machine-learned potential, ±0.1 kcal/mol)

CN(C)CC(=O)OCc1ccncc1

| conformer | shape | relative energy (kcal/mol) |
| --- | --- | --- |
| 1 | C1-N2-C4-C5 -60°; N2-C4-C5-O6 -76°; C4-C5-O7-C8 -173°; C5-O7-C8-C9 84°; O7-C8-C9-C10 80° | 0.00 |
| 2 | C1-N2-C4-C5 -57°; N2-C4-C5-O6 -66°; C4-C5-O7-C8 -174°; C5-O7-C8-C9 85°; O7-C8-C9-C10 81° | 0.10 |
| 3 | C1-N2-C4-C5 -168°; N2-C4-C5-O6 2°; C4-C5-O7-C8 177°; C5-O7-C8-C9 -84°; O7-C8-C9-C10 97° | 0.26 |
| 4 | C1-N2-C4-C5 -65°; N2-C4-C5-O6 1°; C4-C5-O7-C8 -179°; C5-O7-C8-C9 -177°; O7-C8-C9-C10 56° | 0.40 |
| 5 | C1-N2-C4-C5 63°; N2-C4-C5-O6 -129°; C4-C5-O7-C8 -176°; C5-O7-C8-C9 80°; O7-C8-C9-C10 -108° | 0.45 |

CSc1cccc(C(=O)OCC(=O)O)c1

| conformer | shape | relative energy (kcal/mol) |
| --- | --- | --- |
| 1 | C1-S2-C3-C4 -180°; C6-C7-C8-O9 177°; C7-C8-O10-C11 177°; C8-O10-C11-C12 -74°; O10-C11-C12-O13 -5° | 0.00 |
| 2 | C1-S2-C3-C4 -179°; C6-C7-C8-O9 2°; C7-C8-O10-C11 -176°; C8-O10-C11-C12 74°; O10-C11-C12-O13 6° | 0.25 |
| 3 | C1-S2-C3-C4 1°; C6-C7-C8-O9 -176°; C7-C8-O10-C11 -177°; C8-O10-C11-C12 75°; O10-C11-C12-O13 5° | 0.66 |
| 4 | C1-S2-C3-C4 -62°; C6-C7-C8-O9 175°; C7-C8-O10-C11 176°; C8-O10-C11-C12 -74°; O10-C11-C12-O13 -5° | 1.68 |

COC(=O)[C@@H](Br)Cc1ccc(C)cc1

| conformer | shape | relative energy (kcal/mol) |
| --- | --- | --- |
| 1 | C1-O2-C3-O4 1°; O2-C3-C5-Br6 94°; C3-C5-C7-C8 67°; C5-C7-C8-C9 83° | 0.00 |
| 2 | C1-O2-C3-O4 2°; O2-C3-C5-Br6 96°; C3-C5-C7-C8 68°; C5-C7-C8-C9 84° | 0.01 |
| 3 | C1-O2-C3-O4 4°; O2-C3-C5-Br6 83°; C3-C5-C7-C8 175°; C5-C7-C8-C9 101° | 1.27 |
| 4 | C1-O2-C3-O4 -3°; O2-C3-C5-Br6 -76°; C3-C5-C7-C8 172°; C5-C7-C8-C9 101° | 1.77 |

CS/C=C/[C@@H](C=O)CF

| conformer | shape | relative energy (kcal/mol) |
| --- | --- | --- |
| 1 | C1-S2-C3-C4 -147°; C3-C4-C5-C6 108°; C4-C5-C6-O7 118°; C4-C5-C8-F9 64° | 0.00 |
| 2 | C1-S2-C3-C4 150°; C3-C4-C5-C6 113°; C4-C5-C6-O7 119°; C4-C5-C8-F9 65° | 0.41 |
| 3 | C1-S2-C3-C4 -149°; C3-C4-C5-C6 101°; C4-C5-C6-O7 142°; C4-C5-C8-F9 -54° | 0.75 |
| 4 | C1-S2-C3-C4 174°; C3-C4-C5-C6 -26°; C4-C5-C6-O7 118°; C4-C5-C8-F9 61° | 0.95 |
| 5 | C1-S2-C3-C4 152°; C3-C4-C5-C6 115°; C4-C5-C6-O7 -143°; C4-C5-C8-F9 -62° | 1.02 |